## Computed heats of reaction (gas phase, 298.15 K, from a machine-learned potential, ±0.9 kcal/mol)

| reaction | type | heat of reaction (kcal/mol) | ΔG (kcal/mol) |
| --- | --- | --- | --- |
| CSc1cc2cccc(C(C)=O)c2[nH]1 + nitric acid (O[N+](=O)[O-]) → CSc1cc2ccc([N+](=O)[O-])c(C(C)=O)c2[nH]1 + water (O) | nitration of the aromatic ring with nitric acid | -24.0 | -21.9 |
| CSc1cc2cccc(C(C)=O)c2[nH]1 + water (O) → CSc1cc2cccc(C(C)(O)O)c2[nH]1 | hydration of the carbonyl group | -0.2 | 11.6 |